**Bonds broken and formed (computed, isolated molecules, 298.15 K, bond dissociation enthalpies in kcal/mol, ±0.5 kcal/mol)**

CC(=O)Nc1cc(C)[nH]n1 + chloromethane (CCl) -> methane (C) + CC(=O)Nc1cc(CCl)[nH]n1: ΔH -1.9 kcal/mol
  broken: H-C in CC(=O)Nc1cc(C)[nH]n1 89.7, C-Cl in chloromethane (CCl) 83.6
  formed: H-C in methane (C) 104.7, C-Cl in CC(=O)Nc1cc(CCl)[nH]n1 70.5